Isomers (calculated, gas phase, 298.15 K)

**C10H21N (±0.5 kcal/mol)**

| isomer | enthalpy above the lowest of these (kcal/mol) |
| --- | --- |
| CCN1CCC(C(C)C)CC1 | 8.8 |
| CCC1CCN(C(C)C)CC1 | 8.7 |
| CN1CCC(C(C)(C)C)CC1 | 8.3 |
| CC1CCN(C(C)(C)C)CC1 | 7.6 |
| CC[C@H]1CCC[C@@H](C(C)C)N1 | 1.9 |
| C[C@H]1CCC[C@@H](C(C)(C)C)N1 | 0.0 |

**C11H10N2O4 (±0.3 kcal/mol)**

| isomer | enthalpy above the lowest of these (kcal/mol) |
| --- | --- |
| COC(=O)/N=C\C=C/c1ccc([N+](=O)[O-])cc1 | 5.1 |
| COC(=O)/N=C/C=C\c1ccc([N+](=O)[O-])cc1 | 3.0 |
| COC(=O)/N=C\C=C\c1ccc([N+](=O)[O-])cc1 | 1.9 |
| COC(=O)/N=C/C=C/c1ccc([N+](=O)[O-])cc1 | 0.0 |

**C8H16N2O (±0.5 kcal/mol)**

| isomer | enthalpy above the lowest of these (kcal/mol) |
| --- | --- |
| NC[C@H]1CN(C2CC2)CCO1 | 47.0 |
| CC(C)CN(C)/C=C/C(N)=O | 8.8 |
| CC(=O)N/C=N/CC(C)(C)C | 0.0 |

**C8H16O2 (±0.2 kcal/mol)**

| isomer | enthalpy above the lowest of these (kcal/mol) |
| --- | --- |
| CC(C)[C@H]1C[C@H](CO)CO1 | 0.7 |
| CC(C)[C@H]1C[C@@H](CO)CO1 | 0.0 |

**C6H12N2O3 (±0.2 kcal/mol)**

| isomer | enthalpy above the lowest of these (kcal/mol) |
| --- | --- |
| NN[C@H]1CCOC[C@]1(O)C=O | 1.4 |
| NN[C@H]1CCOC[C@@]1(O)C=O | 0.0 |

**C6H12O2Si (±0.19 kcal/mol)**

| isomer | enthalpy above the lowest of these (kcal/mol) |
| --- | --- |
| C=CO[C@H](/C=C\[SiH3])CO | 0.5 |
| C=CO[C@H](/C=C/[SiH3])CO | 0.0 |

**C6H8BN3O3 (±0.6 kcal/mol)**

| isomer | enthalpy above the lowest of these (kcal/mol) |
| --- | --- |
| C[C@H](N)c1nonc1C#CB(O)O | 48.8 |
| CN(CB(O)O)c1conc1C#N | 23.1 |
| C/C(=N\O)c1cncnc1B(O)O | 0.0 |

**C11H14ClP (±0.2 kcal/mol)**

| isomer | enthalpy above the lowest of these (kcal/mol) |
| --- | --- |
| CP(C)[C@H]1C[C@H]1c1ccc(Cl)cc1 | 0.7 |
| CP(C)[C@H]1C[C@@H]1c1ccc(Cl)cc1 | 0.0 |